**Calculated bond dissociation enthalpies (gas phase, 298.15 K, ±0.02 eV)**

C=CCc1cccc(P(C)C)c1:

| bond | radicals formed | bond dissociation enthalpy (eV) |
| --- | --- | --- |
| C-H | C=CCc1[c]ccc(P(C)C)c1 + [H] | 4.889 |
| C-H | C=CCc1c[c]cc(P(C)C)c1 + [H] | 4.864 |
| C-H | C=CCc1cc[c]c(P(C)C)c1 + [H] | 4.843 |
| C-H | [CH]=CCc1cccc(P(C)C)c1 + [H] | 4.836 |
| C-H | C=CCc1[c]c(P(C)C)ccc1 + [H] | 4.829 |
| C-H | C=[C]Cc1cccc(P(C)C)c1 + [H] | 4.674 |
| C-H | [CH2]P(C)c1cccc(CC=C)c1 + [H] | 4.206 |
| C-C | [CH]=C + [CH2]c1cccc(P(C)C)c1 | 3.835 |
| C-C | [CH2]C=C + CP(C)c1c[c]ccc1 | 3.814 |
| C-P | C=CCc1c[c]ccc1 + C[P]C | 3.692 |
| C-H | C=C[CH]c1cccc(P(C)C)c1 + [H] | 3.543 |
| C-P | C=CCc1cccc([P]C)c1 + [CH3] | 3.039 |

C=Cc1cccc(-c2ccc(Cl)cc2)c1:

| bond | radicals formed | bond dissociation enthalpy (eV) |
| --- | --- | --- |
| C-C | C=Cc1c[c]ccc1 + Clc1cc[c]cc1 | 5.145 |
| C-C | [CH]=C + Clc1ccc(-c2c[c]ccc2)cc1 | 5.026 |
| C-H | C=Cc1cccc(-c2c[c]c(Cl)cc2)c1 + [H] | 4.958 |
| C-H | C=Cc1cc[c]c(-c2ccc(Cl)cc2)c1 + [H] | 4.894 |
| C-H | C=Cc1cccc(-c2[c]cc(Cl)cc2)c1 + [H] | 4.887 |
| C-H | C=Cc1c[c]cc(-c2ccc(Cl)cc2)c1 + [H] | 4.885 |
| C-H | C=Cc1[c]ccc(-c2ccc(Cl)cc2)c1 + [H] | 4.879 |
| C-H | C=Cc1[c]c(-c2ccc(Cl)cc2)ccc1 + [H] | 4.858 |
| C-H | [CH]=Cc1cccc(-c2ccc(Cl)cc2)c1 + [H] | 4.809 |
| C-H | C=[C]c1cccc(-c2ccc(Cl)cc2)c1 + [H] | 4.482 |
| C-Cl | C=Cc1cccc(-c2cc[c]cc2)c1 + [Cl] | 4.215 |

C=Cc1cccc(-c2ccc(F)cc2)c1:

| bond | radicals formed | bond dissociation enthalpy (eV) |
| --- | --- | --- |
| C-F | C=Cc1cccc(-c2cc[c]cc2)c1 + [F] | 5.492 |
| C-C | C=Cc1c[c]ccc1 + Fc1cc[c]cc1 | 5.147 |
| C-C | [CH]=C + Fc1ccc(-c2c[c]ccc2)cc1 | 5.026 |
| C-H | C=Cc1cccc(-c2c[c]c(F)cc2)c1 + [H] | 4.990 |
| C-H | C=Cc1cccc(-c2[c]cc(F)cc2)c1 + [H] | 4.894 |
| C-H | C=Cc1cc[c]c(-c2ccc(F)cc2)c1 + [H] | 4.894 |
| C-H | C=Cc1c[c]cc(-c2ccc(F)cc2)c1 + [H] | 4.883 |
| C-H | C=Cc1[c]ccc(-c2ccc(F)cc2)c1 + [H] | 4.879 |
| C-H | C=Cc1[c]c(-c2ccc(F)cc2)ccc1 + [H] | 4.857 |
| C-H | [CH]=Cc1cccc(-c2ccc(F)cc2)c1 + [H] | 4.810 |
| C-H | C=[C]c1cccc(-c2ccc(F)cc2)c1 + [H] | 4.481 |

C=Cc1cccc(-c2ccc(N)cc2)c1:

| bond | radicals formed | bond dissociation enthalpy (eV) |
| --- | --- | --- |
| C-C | C=Cc1c[c]ccc1 + Nc1cc[c]cc1 | 5.162 |
| C-C | [CH]=C + Nc1ccc(-c2c[c]ccc2)cc1 | 5.019 |
| C-H | C=Cc1cccc(-c2c[c]c(N)cc2)c1 + [H] | 4.905 |
| C-H | C=Cc1cc[c]c(-c2ccc(N)cc2)c1 + [H] | 4.887 |
| C-H | C=Cc1[c]ccc(-c2ccc(N)cc2)c1 + [H] | 4.876 |
| C-H | C=Cc1c[c]cc(-c2ccc(N)cc2)c1 + [H] | 4.875 |
| C-H | C=Cc1cccc(-c2[c]cc(N)cc2)c1 + [H] | 4.870 |
| C-H | C=Cc1[c]c(-c2ccc(N)cc2)ccc1 + [H] | 4.853 |
| C-H | [CH]=Cc1cccc(-c2ccc(N)cc2)c1 + [H] | 4.852 |
| C-N | C=Cc1cccc(-c2cc[c]cc2)c1 + [NH2] | 4.527 |
| C-H | C=[C]c1cccc(-c2ccc(N)cc2)c1 + [H] | 4.482 |
| N-H | C=Cc1cccc(-c2ccc([NH])cc2)c1 + [H] | 3.893 |

C=Cc1cccc(-c2ccccc2)c1:

| bond | radicals formed | bond dissociation enthalpy (eV) |
| --- | --- | --- |
| C-C | C=Cc1c[c]ccc1 + [c]1ccccc1 | 5.113 |
| C-C | [CH]=C + [c]1cccc(-c2ccccc2)c1 | 5.023 |
| C-H | C=Cc1cccc(-c2cc[c]cc2)c1 + [H] | 4.898 |
| C-H | C=Cc1cc[c]c(-c2ccccc2)c1 + [H] | 4.895 |
| C-H | C=Cc1cccc(-c2c[c]ccc2)c1 + [H] | 4.882 |
| C-H | C=Cc1c[c]cc(-c2ccccc2)c1 + [H] | 4.882 |
| C-H | C=Cc1cccc(-c2[c]cccc2)c1 + [H] | 4.878 |
| C-H | C=Cc1[c]ccc(-c2ccccc2)c1 + [H] | 4.877 |
| C-H | C=Cc1[c]c(-c2ccccc2)ccc1 + [H] | 4.858 |
| C-H | [CH]=Cc1cccc(-c2ccccc2)c1 + [H] | 4.854 |
| C-H | C=[C]c1cccc(-c2ccccc2)c1 + [H] | 4.483 |

C=Cc1cccc(-c2ccco2)c1:

| bond | radicals formed | bond dissociation enthalpy (eV) |
| --- | --- | --- |
| C-C | C=Cc1c[c]ccc1 + [c]1ccco1 | 5.536 |
| C-H | C=Cc1cccc(-c2c[c]co2)c1 + [H] | 5.202 |
| C-H | C=Cc1cccc(-c2cc[c]o2)c1 + [H] | 5.199 |
| C-H | C=Cc1cccc(-c2[c]cco2)c1 + [H] | 5.186 |
| C-C | [CH]=C + [c]1cccc(-c2ccco2)c1 | 5.028 |
| C-H | C=Cc1[c]c(-c2ccco2)ccc1 + [H] | 4.905 |
| C-H | C=Cc1cc[c]c(-c2ccco2)c1 + [H] | 4.905 |
| C-H | C=Cc1c[c]cc(-c2ccco2)c1 + [H] | 4.889 |
| C-H | C=Cc1[c]ccc(-c2ccco2)c1 + [H] | 4.884 |
| C-H | [CH]=Cc1cccc(-c2ccco2)c1 + [H] | 4.812 |
| C-H | C=[C]c1cccc(-c2ccco2)c1 + [H] | 4.495 |

C=Cc1cccc(Br)c1:

| bond | radicals formed | bond dissociation enthalpy (eV) |
| --- | --- | --- |
| C-C | [CH]=C + Brc1c[c]ccc1 | 5.027 |
| C-H | C=Cc1cc[c]c(Br)c1 + [H] | 4.960 |
| C-H | C=Cc1[c]c(Br)ccc1 + [H] | 4.918 |
| C-H | C=Cc1[c]ccc(Br)c1 + [H] | 4.893 |
| C-H | C=Cc1c[c]cc(Br)c1 + [H] | 4.890 |
| C-H | [CH]=Cc1cccc(Br)c1 + [H] | 4.815 |
| C-H | C=[C]c1cccc(Br)c1 + [H] | 4.483 |
| C-Br | C=Cc1c[c]ccc1 + [Br] | 3.558 |

C=Cc1cccc(C(=O)O)c1:

| bond | radicals formed | bond dissociation enthalpy (eV) |
| --- | --- | --- |
| C-C | [CH]=C + O=C(O)c1c[c]ccc1 | 5.038 |
| C-H | C=Cc1cc[c]c(C(=O)O)c1 + [H] | 4.952 |
| C-H | C=Cc1[c]c(C(=O)O)ccc1 + [H] | 4.912 |
| C-H | C=Cc1c[c]cc(C(=O)O)c1 + [H] | 4.899 |
| C-H | C=Cc1[c]ccc(C(=O)O)c1 + [H] | 4.869 |
| C-H | [CH]=Cc1cccc(C(=O)O)c1 + [H] | 4.809 |
| C-O | C=Cc1cccc([C]=O)c1 + [OH] | 4.753 |
| O-H | C=Cc1cccc(C([O])=O)c1 + [H] | 4.746 |
| C-C | C=Cc1c[c]ccc1 + O=[C]O | 4.630 |
| C-H | C=[C]c1cccc(C(=O)O)c1 + [H] | 4.494 |